Bond lengths and angles (computed, isolated molecules, atoms numbered as in the SMILES, hydrogens last)

OB(O)/C=C\C=C\c1ccncc1:

bond	length (Å)
O1-B2	1.364
B2-O3	1.369
B2-C4	1.558
C4=C5	1.351
C5-C6	1.447
C6=C7	1.346
C7-C8	1.462
C8:C9	1.398
C9:C10	1.386
C10:N11	1.339
N11:C12	1.334
C12:C13	1.389
C13:C8	1.395

angle	value (degrees)
O1-B2-O3	116.7
O1-B2-C4	121.9
O3-B2-C4	121.4
B2-C4-C5	128.0
C4-C5-C6	126.1
C5-C6-C7	121.6
C6-C7-C8	125.6
C7-C8-C9	123.6
C7-C8-C13	119.7
C9-C8-C13	116.7
C8-C9-C10	119.2
C9-C10-N11	124.2
C10-N11-C12	116.4
N11-C12-C13	123.8

O/C=C/C=C/c1ccc(Cl)cc1:

bond	length (Å)
O1-C2	1.356
C2=C3	1.340
C3-C4	1.445
C4=C5	1.345
C5-C6	1.462
C6:C7	1.401
C7:C8	1.386
C8:C9	1.390
C9-Cl10	1.731
C9:C11	1.386
C11:C12	1.389
C12:C6	1.398

angle	value (degrees)
O1-C2-C3	126.1
C2-C3-C4	122.3
C3-C4-C5	123.6
C4-C5-C6	126.6
C5-C6-C7	123.3
C5-C6-C12	118.8
C7-C6-C12	117.8
C6-C7-C8	121.2
C7-C8-C9	119.5
C8-C9-Cl10	119.5
C8-C9-C11	120.8
Cl10-C9-C11	119.7
C9-C11-C12	119.0
C11-C12-C6	121.7

O/C=C/C=C\c1ccc(Cl)cc1:

bond	length (Å)
O1-C2	1.355
C2=C3	1.340
C3-C4	1.448
C4=C5	1.347
C5-C6	1.470
C6:C7	1.399
C7:C8	1.388
C8:C9	1.388
C9-Cl10	1.731
C9:C11	1.388
C11:C12	1.389
C12:C6	1.399

angle	value (degrees)
O1-C2-C3	126.1
C2-C3-C4	121.3
C3-C4-C5	127.2
C4-C5-C6	126.9
C5-C6-C7	119.5
C5-C6-C12	122.5
C7-C6-C12	118.0
C6-C7-C8	121.4
C7-C8-C9	119.1
C8-C9-Cl10	119.5
C8-C9-C11	120.9
Cl10-C9-C11	119.6
C9-C11-C12	119.3
C11-C12-C6	121.2

O/C=C\C=C/c1ccc(Cl)cc1:

bond	length (Å)
O1-C2	1.356
C2=C3	1.343
C3-C4	1.450
C4=C5	1.348
C5-C6	1.468
C6:C7	1.399
C7:C8	1.389
C8:C9	1.388
C9-Cl10	1.731
C9:C11	1.389
C11:C12	1.388
C12:C6	1.399

angle	value (degrees)
O1-C2-C3	126.7
C2-C3-C4	124.3
C3-C4-C5	127.1
C4-C5-C6	127.1
C5-C6-C7	122.7
C5-C6-C12	119.2
C7-C6-C12	118.2
C6-C7-C8	121.1
C7-C8-C9	119.4
C8-C9-Cl10	119.5
C8-C9-C11	120.9
Cl10-C9-C11	119.6
C9-C11-C12	119.0
C11-C12-C6	121.4